Calculated conformers (isolated molecules, atoms numbered as in the SMILES, hydrogens last, machine-learned potential, ±0.4 kJ/mol)

O=C(c1ccncn1)[C@@H](O)OC(F)(F)F:

conformer: shape, energy above the lowest (kJ/mol)
1: O1-C2-C3-C4 -12°; O1-C2-C9-O10 -16°; C2-C9-O10-H20 26°; C2-C9-O11-C12 154°; C9-O11-C12-F13 58°; hydrogen bond O10-H···O1 2.10 Å, 0.0
2: O1-C2-C3-C4 13°; O1-C2-C9-O10 127°; C2-C9-O10-H20 53°; C2-C9-O11-C12 141°; C9-O11-C12-F13 175°; hydrogen bond O10-H···N8 1.97 Å, 0.3
3: O1-C2-C3-C4 -11°; O1-C2-C9-O10 -15°; C2-C9-O10-H20 28°; C2-C9-O11-C12 -49°; C9-O11-C12-F13 -170°; hydrogen bond O10-H···O1 2.12 Å, 8.8
4: O1-C2-C3-C4 -180°; O1-C2-C9-O10 -11°; C2-C9-O10-H20 21°; C2-C9-O11-C12 158°; C9-O11-C12-F13 59°; hydrogen bond O10-H···O1 2.03 Å, 18.1

O=S(=O)(c1cnco1)c1[nH]ccc1CCO:

1: O1-S2-C4-C5 -3°; O1-S2-C9-N10 -147°; C12-C13-C14-C15 89°; C13-C14-C15-O16 -61°; C14-C15-O16-H26 66°, 0.0
2: O1-S2-C4-C5 133°; O1-S2-C9-N10 -152°; C12-C13-C14-C15 88°; C13-C14-C15-O16 -61°; C14-C15-O16-H26 66°, 1.0
3: O1-S2-C4-C5 129°; O1-S2-C9-N10 4°; C12-C13-C14-C15 66°; C13-C14-C15-O16 62°; C14-C15-O16-H26 77°, 1.6
4: O1-S2-C4-C5 -135°; O1-S2-C9-N10 -12°; C12-C13-C14-C15 92°; C13-C14-C15-O16 -177°; C14-C15-O16-H26 -171°, 4.1